Geometry and vibrations (calculated, isolated molecules, Å, at the energy minimum):

N[C@H]1CCNC[C@H]1/C=N\c1ccco1, C10H15N3O:

29
C10H15N3O
H 0.035 2.651 -0.145
C 0.277 -0.018 0.773
N 0.330 1.812 2.399
H 2.208 0.538 0.066
C -1.178 0.180 0.457
H 0.054 0.903 -1.865
C 1.178 0.828 -0.168
N -1.961 -0.479 -0.317
C 0.557 0.385 2.223
H 2.314 2.361 1.857
H -0.100 -0.161 2.899
H 0.413 -3.877 -1.917
H -2.031 -4.128 -3.102
H -1.638 1.033 0.950
H 1.107 3.654 1.821
H 1.036 -0.383 -1.803
C 1.037 2.314 0.133
C -2.463 -2.282 -1.888
H -3.485 -2.019 -2.093
N 0.984 0.605 -1.592
C 1.268 2.598 1.607
O -0.408 -2.211 -1.006
C -1.708 -3.375 -2.406
H 1.752 2.862 -0.480
C -0.480 -3.284 -1.839
H 1.594 0.098 2.460
H 0.546 -1.064 0.642
H 0.404 2.056 3.376
C -1.642 -1.596 -1.042

Frequencies (harmonic, cm-1): 25, 69, 86, 135, 154, 189, 248, 269, 285, 314, 353, 380, 415, 469, 513, 573, 584, 608, 651, 682, 701, 742, 791, 830, 838, 886, 887, 892, 899, 908, 930, 948, 969, 1021, 1029, 1034, 1066, 1081, 1105, 1134, 1155, 1181, 1186, 1198, 1204, 1219, 1254, 1275, 1291, 1307, 1327, 1350, 1369, 1384, 1417, 1423, 1434, 1440, 1484, 1491, 1504, 1514, 1530, 1614, 1668, 1682, 2934, 2937, 3010, 3037, 3076, 3088, 3097, 3114, 3132, 3262, 3276, 3288, 3489, 3546, 3575
Zero-point energy: 156.5 kcal/mol
Entropy at 298.15 K (vibrations below 60 cm^-1 counted as 60): 458.0 J/(mol K)
Rotational constants (GHz): 1.730, 0.392, 0.369

N[C@H]1CCNC[C@@H]1/C=N/c1ccco1, C10H15N3O:

29
C10H15N3O
H 0.477 -2.216 0.366
H -0.314 1.592 -1.546
C -3.314 1.601 1.201
H -4.771 2.468 2.685
N -1.118 0.702 0.506
C -2.760 1.963 3.326
O -1.667 1.439 2.707
H 0.368 0.552 1.937
C 0.064 0.408 0.898
C 2.069 -2.259 -1.785
H 1.465 -0.906 -3.356
N 0.527 1.202 -1.953
H -3.839 1.535 0.266
H 3.300 -1.824 -0.227
C -2.022 1.223 1.403
C 1.395 -1.625 0.434
C 1.773 -0.858 -2.308
H 1.192 -2.896 -1.922
H -2.642 2.194 4.368
H 1.706 -1.633 1.480
H -0.240 -0.756 -1.583
H 2.886 -2.713 -2.345
C 1.084 -0.184 -0.019
C -3.793 2.083 2.458
H 2.677 -0.244 -2.264
H 2.001 0.408 0.087
C 0.687 -0.174 -1.490
H 0.400 1.209 -2.957
N 2.410 -2.288 -0.366

Frequencies (harmonic, cm-1): 35, 57, 79, 116, 140, 181, 216, 288, 313, 328, 349, 364, 408, 437, 488, 505, 571, 607, 637, 679, 742, 783, 800, 813, 822, 881, 888, 896, 899, 930, 946, 954, 967, 1008, 1027, 1042, 1054, 1099, 1107, 1128, 1155, 1166, 1184, 1196, 1243, 1256, 1268, 1270, 1304, 1322, 1337, 1358, 1368, 1389, 1394, 1405, 1419, 1442, 1485, 1490, 1500, 1501, 1539, 1631, 1653, 1675, 2967, 3004, 3018, 3028, 3030, 3066, 3068, 3085, 3095, 3263, 3276, 3292, 3495, 3506, 3581
Zero-point energy: 156.3 kcal/mol
Entropy at 298.15 K (vibrations below 60 cm^-1 counted as 60): 464.9 J/(mol K)
Rotational constants (GHz): 1.846, 0.314, 0.284

N[C@H]1CCNC[C@@H]1/C=N\c1ccco1, C10H15N3O:

29
C10H15N3O
H 4.382 -2.036 0.135
C 2.736 -3.563 0.370
H -2.357 0.062 2.192
C -0.575 0.433 1.289
H -2.750 2.358 -1.253
H -0.451 0.879 -2.741
C -2.257 1.503 -0.784
C -2.699 1.368 0.664
H -0.468 2.608 -0.392
C -0.036 0.536 -0.140
C 3.339 -2.281 0.209
H 3.227 -4.517 0.449
C 1.448 0.796 -0.121
H -0.106 -0.408 1.795
H -2.472 2.305 1.197
N -2.016 0.226 1.255
H -3.774 1.204 0.723
C 2.323 -1.373 0.158
H 0.550 -3.996 0.528
H -2.553 0.604 -1.331
H -0.250 -0.408 -0.645
C 1.398 -3.347 0.413
C -0.743 1.667 -0.884
H -0.653 2.491 -2.756
H -0.301 1.354 1.831
N -0.221 1.732 -2.245
N 2.429 -0.014 0.020
O 1.117 -2.023 0.284
H 1.732 1.841 -0.220

Frequencies (harmonic, cm-1): 25, 58, 80, 127, 152, 198, 240, 255, 259, 335, 369, 398, 419, 459, 486, 529, 575, 608, 618, 692, 715, 743, 806, 825, 838, 855, 883, 888, 895, 916, 928, 937, 982, 1024, 1029, 1066, 1088, 1099, 1107, 1140, 1154, 1181, 1182, 1195, 1214, 1220, 1251, 1260, 1275, 1325, 1333, 1357, 1363, 1393, 1414, 1421, 1430, 1443, 1480, 1484, 1501, 1513, 1529, 1616, 1657, 1685, 2927, 2932, 3000, 3028, 3072, 3080, 3087, 3110, 3112, 3262, 3276, 3288, 3487, 3539, 3576
Zero-point energy: 156.2 kcal/mol
Entropy at 298.15 K (vibrations below 60 cm^-1 counted as 60): 462.1 J/(mol K)
Rotational constants (GHz): 1.374, 0.409, 0.356

CN[C@]12CCC[C@H](C[C@H]3CC[C@@](S)(CO)C3)[C@H]1COC2, C16H29NO2S:

49
C16H29NO2S
H -3.711 1.321 1.336
C -1.869 0.897 -0.634
C 1.422 0.621 -2.169
C -0.899 1.501 1.622
H 3.958 -2.364 -4.586
C 3.947 -1.783 -2.756
H -3.826 -0.325 1.935
H 1.980 -3.868 -3.062
C -2.772 -0.122 0.050
C 1.896 -1.530 -1.302
H -0.113 -1.759 3.916
H 0.705 1.364 -2.517
O 4.503 -1.778 -4.049
H -0.079 2.014 -0.278
C 2.443 -1.539 -2.738
H -0.691 3.640 1.997
C 0.395 -0.031 0.103
H -3.668 -0.288 -0.549
H -0.067 -0.882 -1.822
H -2.262 -1.083 0.139
H 2.185 1.147 -1.588
C -3.159 0.382 1.432
H 4.433 -0.974 -2.208
H 1.352 -0.261 -4.143
H -1.627 1.502 4.302
H 2.697 -1.210 -0.624
H 0.029 1.444 2.197
C -1.476 2.906 1.809
H 1.555 -2.510 -0.973
O -2.366 2.865 2.928
H -1.621 0.578 -1.647
C -1.946 0.621 2.334
H 0.638 -0.485 2.975
H -0.257 -0.080 4.444
H -2.420 1.836 -0.737
H -3.342 1.336 3.867
H -2.185 -1.194 3.191
N -1.436 -0.687 2.738
H 4.166 -2.722 -2.232
S 1.606 -2.794 -3.773
C 2.066 -0.151 -3.326
H -2.043 3.230 0.934
H 2.947 0.338 -3.739
C -0.585 1.147 0.162
H 1.304 0.263 0.642
C -2.346 1.557 3.479
H -0.026 -0.880 0.646
C 0.799 -0.468 -1.295
C -0.240 -0.736 3.567

Frequencies (harmonic, cm-1): 14, 30, 43, 58, 96, 103, 118, 125, 152, 164, 170, 203, 224, 236, 270, 275, 289, 298, 316, 329, 336, 360, 370, 428, 432, 452, 461, 465, 518, 534, 568, 576, 606, 655, 691, 692, 724, 743, 796, 823, 848, 862, 873, 886, 901, 914, 924, 945, 955, 976, 991, 1007, 1018, 1029, 1038, 1056, 1058, 1072, 1078, 1092, 1106, 1108, 1119, 1129, 1136, 1146, 1162, 1165, 1170, 1181, 1190, 1212, 1216, 1222, 1232, 1247, 1255, 1270, 1280, 1290, 1297, 1304, 1319, 1329, 1339, 1346, 1350, 1359, 1368, 1370, 1381, 1385, 1390, 1395, 1402, 1414, 1424, 1433, 1462, 1480, 1482, 1489, 1495, 1499, 1503, 1506, 1509, 1511, 1516, 1523, 1534, 1540, 2680, 2988, 2993, 2996, 2998, 3002, 3015, 3016, 3019, 3027, 3031, 3035, 3038, 3044, 3053, 3065, 3069, 3071, 3074, 3077, 3080, 3085, 3091, 3094, 3097, 3111, 3123, 3526, 3762
Zero-point energy: 275.9 kcal/mol
Entropy at 298.15 K (vibrations below 60 cm^-1 counted as 60): 611.6 J/(mol K)
Rotational constants (GHz): 0.727, 0.129, 0.127

CO[C@H]1C[C@H](SC)CC[C@H]1S, C8H16OS2:

27
C8H16OS2
C 0.175 0.603 -0.917
H -1.179 -1.504 2.985
H 1.578 -1.453 1.497
H -0.686 -3.692 0.067
H 1.664 -0.962 -0.954
H 0.841 -3.539 0.964
H -1.739 0.294 1.089
C -0.900 0.950 1.331
S 0.886 1.350 -2.406
H 1.021 0.776 2.274
H -1.334 1.225 -3.333
H -0.624 -0.070 -1.235
H -1.184 2.203 -0.399
H 0.415 2.334 0.316
C 0.760 -0.911 1.010
O -0.285 -1.822 0.707
H -1.262 1.692 2.042
H 2.108 0.431 0.017
H -1.034 2.816 -2.589
C -0.599 2.013 -3.177
H 0.726 -2.961 -0.715
S -0.322 -0.644 3.546
H -0.299 2.411 -4.144
C -0.381 1.628 0.064
C 0.185 -3.064 0.229
C 1.273 -0.222 -0.254
C 0.198 0.118 1.984

Frequencies (harmonic, cm-1): 42, 56, 74, 130, 147, 170, 175, 221, 231, 244, 267, 282, 319, 340, 398, 431, 476, 552, 631, 728, 747, 788, 846, 878, 897, 922, 932, 973, 976, 998, 1022, 1046, 1084, 1111, 1133, 1144, 1184, 1191, 1218, 1232, 1252, 1264, 1303, 1311, 1335, 1352, 1358, 1371, 1379, 1392, 1406, 1476, 1478, 1486, 1492, 1493, 1498, 1508, 1517, 2709, 3004, 3010, 3026, 3032, 3042, 3046, 3048, 3054, 3065, 3087, 3090, 3104, 3130, 3138, 3144
Zero-point energy: 145.3 kcal/mol
Entropy at 298.15 K (vibrations below 60 cm^-1 counted as 60): 477.0 J/(mol K)
Rotational constants (GHz): 1.462, 0.462, 0.392

CP(C)[C@@H]1C=C[C@@H](c2cccs2)C=C1, C12H15PS:

29
C12H15PS
S 0.496 -1.224 -3.133
C 0.815 -0.559 -4.680
C 0.523 0.452 -0.875
H 0.811 -1.189 -5.552
P -0.181 -0.588 3.188
H -0.534 -2.325 1.597
H -2.357 -1.589 3.618
C 0.691 0.305 -2.364
H -2.080 -0.170 4.622
H -2.290 -0.773 0.764
C -1.970 -0.570 3.614
C 0.989 1.275 -3.279
C 1.490 -0.427 -0.128
H 1.152 2.307 -3.003
C 1.139 -1.218 0.887
H 1.890 -1.826 1.376
H -0.644 1.566 2.087
C -0.901 0.183 -0.465
C -1.241 -0.610 0.553
H 0.761 1.501 -0.659
H 1.288 1.389 -5.474
C 1.061 0.782 -4.612
H 1.077 1.366 2.488
H -2.562 0.037 2.930
H 2.518 -0.411 -0.470
C -0.249 -1.279 1.442
C 0.059 1.195 2.834
H -0.080 1.750 3.762
H -1.671 0.650 -1.068

Frequencies (harmonic, cm-1): 23, 24, 60, 73, 90, 162, 182, 208, 216, 244, 250, 299, 341, 351, 402, 445, 534, 572, 581, 591, 608, 661, 688, 709, 726, 738, 749, 771, 806, 833, 840, 874, 884, 904, 910, 912, 931, 967, 983, 991, 998, 1018, 1059, 1098, 1109, 1169, 1184, 1192, 1221, 1227, 1302, 1312, 1323, 1326, 1350, 1396, 1400, 1438, 1463, 1468, 1480, 1482, 1483, 1576, 1672, 1720, 2987, 3014, 3027, 3030, 3115, 3118, 3122, 3128, 3158, 3159, 3178, 3180, 3203, 3222, 3253
Zero-point energy: 148.0 kcal/mol
Entropy at 298.15 K (vibrations below 60 cm^-1 counted as 60): 504.3 J/(mol K)
Rotational constants (GHz): 1.679, 0.257, 0.251